Calculated bonds broken and formed (isolated molecules, 298.15 K, bond dissociation enthalpies in kcal/mol, from a machine-learned potential, ±0.4 kcal/mol)

CCOCC + Cl → CCOCCl + C: ΔH 1.9 kcal/mol
  broken: C-C in CCOCC 87.1, Cl-H in Cl 103.0
  formed: C-Cl in CCOCCl 83.5, C-H in C 104.7